**Calculated isomers (isolated molecules, 298.15 K)**

**C5H10O2S2 (±0.008 eV)**

isomer,relative enthalpy (eV)
CS(=O)(=O)C/C=C/CS,0.000
CS(=O)(=O)C/C=C\CS,0.016

**C7H10O4S (±0.02 eV)**

isomer,relative enthalpy (eV)
C=C(/C=C/CC(=O)O)S(C)(=O)=O,1.111
O=C(O)CCOC(=S)C[C@H]1CO1,1.411
CS[C@H]1COC(=O)[C@H]1OC(C)=O,0.000
COC(=O)CC(=O)SCC(C)=O,0.164

**C12H10N6OS (±0.04 eV)**

isomer,relative enthalpy (eV)
O=C(C/C(=N\c1ccsc1)c1nn[nH]n1)c1cc[nH]c1,0.058
C#CNc1nnnn1[C@](C)(C#N)c1ccc(C(C)=O)s1,2.089
CC(=O)c1cc(Sc2ccnnn2)c(N)c(CC#N)n1,0.000

**C13H24N3O2PS (±0.013 eV)**

isomer,relative enthalpy (eV)
CP(C)[C@H]1CC[C@@]2(C(=O)N[C@@H]3CCNN3)CCS[C@]12O,0.423
CP(C)[C@H]1CC[C@@]2(C(=O)N[C@H]3CCNN3)CCS[C@]12O,0.423
CP(C)[C@H]1CC[C@]2(C(=O)N[C@@H]3CCNN3)CCS[C@@]12O,0.469
CP(C)[C@H]1CC[C@@]2(C(=O)N[C@H]3CCNN3)CCS[C@@]12O,0.000

**C12H18F3NO (±0.03 eV)**

isomer,relative enthalpy (eV)
CC[C@]12CCOC[C@]13CC[C@@H]3N(C(F)(F)F)C2,1.150
C=CCN[C@]12CCC[C@@H](OC(F)(F)F)[C@H]1CC2,1.608
C=C(OC(F)(F)F)[C@H]1CCC[C@]2(C)NCC[C@H]12,0.708
FC(F)(F)[C@H]1C[C@H]2CCC[C@H]3CC[C@@H]3N[C@@H]2O1,1.275
FC(F)(F)O[C@H]1CC[C@H]2[C@@H]3CCC[C@@H]3N[C@@H]2C1,0.000

**C11H18 (±0.02 eV)**

isomer,relative enthalpy (eV)
CC(C)[C@H]1C[C@@H]1/C=C\C1CC1,1.503
CC(C)(C)[C@@H]1C=C[C@H](C)C=C1,0.000
C=C(C)[C@H]1CC[C@@H]1C1CCC1,1.361
C[C@H]1C=CCC[C@@H]1C1CCC1,0.430
C=C[C@H]1CC[C@@H](C2CCC2)C1,0.721
C/C=C/C=C/C=C/C(C)(C)C,0.472
CC(C)(C)CC#CC1CCC1,1.515
C=C(C)/C=C/C=C/C(C)(C)C,0.452

**C9H11F2NO2S (±0.011 eV)**

isomer,relative enthalpy (eV)
O[C@](c1ccc[nH]1)(C(F)F)[C@@H]1COCS1,0.053
O[C@](c1ccc[nH]1)(C(F)F)[C@H]1COCS1,0.000

**C15H19NOSi (±0.012 eV)**

isomer,relative enthalpy (eV)
C=C[C@H](O/C=C\c1ccc(C#N)cc1)[Si](C)(C)C,0.000
C=C[C@H](O/C=C/c1ccc(C#N)cc1)[Si](C)(C)C,0.071